# Reaction enthalpies from bond strengths (computed, isolated molecules, 298.15 K, bond dissociation enthalpies in kJ/mol, ±2 kJ/mol)

CC(=O)OCC(=O)CCCO + hydrogen ([H][H]) → CC(=O)CCCO + acetic acid (CC(=O)O)
Broken: C-O in CC(=O)OCC(=O)CCCO 343.6, H-H in hydrogen ([H][H]) 435.4
Formed: C-H in CC(=O)CCCO 408.0, O-H in acetic acid (CC(=O)O) 457.3
ΔH = 779.0 - 865.3 = -86.3 kJ/mol